## Geometry and vibrations of COC(=O)c1ccc(NC(C)=O)cc1, C10H11NO3, calculated (gas phase, Å, at the energy minimum)

25
C10H11NO3
N 1.18 -2.37 0.14
C 0.03 0.81 1.56
H -0.99 1.28 -1.63
C -2.23 4.59 -0.32
C -0.54 0.79 -0.77
O 0.88 -2.98 -2.05
C 1.92 -4.55 -0.58
H 1.18 -5.20 -0.13
C 0.59 -0.45 1.43
C 0.59 -1.10 0.19
H 1.04 -0.94 2.28
O -1.16 3.37 1.71
C 0.02 -0.47 -0.92
O -1.65 3.29 -0.47
H -2.59 4.86 -1.31
H 2.28 -5.01 -1.49
H 0.03 1.31 2.52
H 0.02 -0.97 -1.88
H 2.75 -4.43 0.12
H -1.48 5.30 0.02
C 1.28 -3.23 -0.93
H 1.56 -2.70 1.01
C -1.13 2.78 0.66
C -0.54 1.44 0.46
H -3.04 4.56 0.40

Vibrational wavenumbers, cm⁻¹: 28, 40, 49, 67, 105, 109, 158, 181, 193, 262, 317, 321, 362, 418, 420, 493, 513, 537, 582, 616, 642, 705, 708, 784, 825, 843, 859, 880, 970, 984, 1004, 1008, 1016, 1038, 1058, 1134, 1148, 1186, 1196, 1225, 1256, 1270, 1322, 1336, 1351, 1403, 1435, 1478, 1479, 1496, 1497, 1509, 1547, 1564, 1639, 1660, 1769, 1775, 3052, 3065, 3125, 3148, 3169, 3173, 3178, 3213, 3217, 3260, 3632
Zero-point energy: 520.4 kJ/mol
Entropy at 298.15 K (vibrations below 60 cm^-1 counted as 60): 493.6 J/(mol K)
Rotational constants (GHz): 2.397, 0.277, 0.249